**Conformers, computed (gas phase, atoms numbered as in the SMILES, hydrogens last, machine-learned potential, ±0.4 kJ/mol)**

NCNNC1CCCCC1

conformer: shape, ΔE (kJ/mol)
- 1: H11-N1-C2-N3 -55°; N1-C2-N3-N4 -72°; C2-N3-N4-C5 154°; N3-N4-C5-C6 -72°; N4 on C5 equatorial, 0.00
- 2: H11-N1-C2-N3 -81°; N1-C2-N3-N4 60°; C2-N3-N4-C5 153°; N3-N4-C5-C6 167°; N4 on C5 equatorial, 0.75
- 3: H11-N1-C2-N3 -55°; N1-C2-N3-N4 -71°; C2-N3-N4-C5 156°; N3-N4-C5-C6 -177°; N4 on C5 equatorial, 1.62
- 4: H11-N1-C2-N3 61°; N1-C2-N3-N4 -71°; C2-N3-N4-C5 159°; N3-N4-C5-C6 167°; N4 on C5 axial, 3.09
- 5: H11-N1-C2-N3 162°; N1-C2-N3-N4 60°; C2-N3-N4-C5 150°; N3-N4-C5-C6 56°; N4 on C5 equatorial, 4.64

CCc1ccccc1C(C)C

- 1: C1-C2-C3-C4 -98°; C7-C8-C9-C10 56°, 0.00
- 2: C1-C2-C3-C4 95°; C7-C8-C9-C10 83°, 0.27
- 3: C1-C2-C3-C4 1°; C7-C8-C9-C10 62°, 4.53
- 4: C1-C2-C3-C4 19°; C7-C8-C9-C10 -103°, 14.70
- 5: C1-C2-C3-C4 -97°; C7-C8-C9-C10 -149°, 18.87

Fc1ccc(NC(=S)N[SiH3])cc1

- 1: C4-C5-N6-C7 -124°; C5-N6-C7-S8 -178°; N6-C7-N9-Si10 179°, 0.00
- 2: C4-C5-N6-C7 -52°; C5-N6-C7-S8 2°; N6-C7-N9-Si10 179°, 10.18
- 3: C4-C5-N6-C7 50°; C5-N6-C7-S8 -152°; N6-C7-N9-Si10 30°, 19.33
- 4: C4-C5-N6-C7 132°; C5-N6-C7-S8 0°; N6-C7-N9-Si10 -21°, 21.89

CC(=O)Nc1ccc2c(c1)NCCC2

- 1: C1-C2-N4-C5 177°; C2-N4-C5-C6 -175°, 0.00
- 2: C1-C2-N4-C5 176°; C2-N4-C5-C6 -175°, 0.19
- 3: C1-C2-N4-C5 -177°; C2-N4-C5-C6 -5°, 4.51
- 4: C1-C2-N4-C5 177°; C2-N4-C5-C6 2°, 9.05
- 5: C1-C2-N4-C5 -2°; C2-N4-C5-C6 51°, 10.66

C#C[C@H]1CN[C@H](C(=O)O[C@H]2C[C@H](F)[C@@H]3C[C@H](S)C[C@H]32)[C@H]1S(C)(=O)=O

- 1: N5-C6-C7-O8 -47°; C6-C7-O9-C10 174°; C7-O9-C10-C11 163°; C15-C16-S17-H39 175°; C6-C20-S21-C22 68°, 0.00
- 2: N5-C6-C7-O8 -46°; C6-C7-O9-C10 173°; C7-O9-C10-C11 162°; C15-C16-S17-H39 -59°; C6-C20-S21-C22 67°, 1.42
- 3: N5-C6-C7-O8 -22°; C6-C7-O9-C10 180°; C7-O9-C10-C11 160°; C15-C16-S17-H39 59°; C6-C20-S21-C22 154°; hydrogen bond N5-H···O8 2.21 Å, 3.18
- 4: N5-C6-C7-O8 7°; C6-C7-O9-C10 -178°; C7-O9-C10-C11 81°; C15-C16-S17-H39 54°; C6-C20-S21-C22 75°, 5.99

C=C/C=[O+]\[O-]

- 1: C1-C2-C3-O4 0°, 0.00
- 2: C1-C2-C3-O4 -180°, 1.68